Calculated conformers (isolated molecules, atoms numbered as in the SMILES, hydrogens last, ±0.4 kJ/mol)

NC[C@]1(C(=O)O)C[C@H](NC(=O)Nc2cccnn2)[C@@H]1Cl:

conformer: shape | ΔE (kJ/mol)
- 1: H21-N1-C2-C3 164°; N1-C2-C3-C4 -63°; C2-C3-C4-O5 -141°; C3-C4-O6-H25 -6°; C7-C8-N9-C10 179°; hydrogen bond O6-H···N1 1.75 Å | 0.0
- 2: H21-N1-C2-C3 -77°; N1-C2-C3-C4 -63°; C2-C3-C4-O5 -141°; C3-C4-O6-H25 -6°; C7-C8-N9-C10 176°; hydrogen bond O6-H···N1 1.75 Å | 0.2
- 3: H21-N1-C2-C3 -152°; N1-C2-C3-C4 178°; C2-C3-C4-O5 129°; C3-C4-O6-H25 -178°; C7-C8-N9-C10 171°; hydrogen bond N9-H···N1 2.09 Å | 5.0
- 4: H21-N1-C2-C3 -78°; N1-C2-C3-C4 66°; C2-C3-C4-O5 6°; C3-C4-O6-H25 -179°; C7-C8-N9-C10 172°; hydrogen bond N9-H···N18 1.92 Å | 7.4
- 5: H21-N1-C2-C3 -77°; N1-C2-C3-C4 -62°; C2-C3-C4-O5 -144°; C3-C4-O6-H25 -4°; C7-C8-N9-C10 -173°; hydrogen bond O6-H···N1 1.74 Å | 7.4

NC[C@]1(C(=O)O)C[C@@H](NC(=O)Nc2cccnn2)[C@@H]1Cl:

- 1: H21-N1-C2-C3 166°; N1-C2-C3-C4 -53°; C2-C3-C4-O5 -156°; C3-C4-O6-H25 2°; C7-C8-N9-C10 -125°; hydrogen bond O6-H···N1 1.71 Å; hydrogen bond N9-H···N18 1.90 Å | 0.0
- 2: H21-N1-C2-C3 163°; N1-C2-C3-C4 67°; C2-C3-C4-O5 -176°; C3-C4-O6-H25 178°; C7-C8-N9-C10 -129°; hydrogen bond N9-H···N18 1.90 Å | 12.5
- 3: H21-N1-C2-C3 164°; N1-C2-C3-C4 -53°; C2-C3-C4-O5 -154°; C3-C4-O6-H25 0°; C7-C8-N9-C10 -163°; hydrogen bond O6-H···N1 1.71 Å | 13.0
- 4: H21-N1-C2-C3 -63°; N1-C2-C3-C4 62°; C2-C3-C4-O5 -162°; C3-C4-O6-H25 177°; C7-C8-N9-C10 -124°; hydrogen bond N9-H···N18 1.90 Å | 15.6
- 5: H21-N1-C2-C3 77°; N1-C2-C3-C4 64°; C2-C3-C4-O5 140°; C3-C4-O6-H25 5°; C7-C8-N9-C10 57°; hydrogen bond O6-H···N1 1.77 Å | 19.1

NC[C@]1(C(=O)O)CO[C@H]2CCC[C@H]2C1:

- 1: H15-N1-C2-C3 164°; N1-C2-C3-C4 -64°; C2-C3-C4-O5 -142°; C3-C4-O6-H19 -5°; hydrogen bond O6-H···N1 1.77 Å | 0.0
- 2: H15-N1-C2-C3 168°; N1-C2-C3-C4 66°; C2-C3-C4-O5 11°; C3-C4-O6-H19 3°; hydrogen bond O6-H···O8 1.94 Å | 2.2
- 3: H15-N1-C2-C3 76°; N1-C2-C3-C4 -66°; C2-C3-C4-O5 -5°; C3-C4-O6-H19 179° | 4.8
- 4: H15-N1-C2-C3 -59°; N1-C2-C3-C4 -64°; C2-C3-C4-O5 -6°; C3-C4-O6-H19 179° | 6.2
- 5: H15-N1-C2-C3 168°; N1-C2-C3-C4 -57°; C2-C3-C4-O5 127°; C3-C4-O6-H19 -180° | 7.1

NC[C@]1(C(=O)O)CO[C@H]2CCC[C@@H]2C1:

- 1: H15-N1-C2-C3 61°; N1-C2-C3-C4 -59°; C2-C3-C4-O5 106°; C3-C4-O6-H19 178°; C2 on C3 equatorial; C4 on C3 axial; C10 on C9 equatorial; C12 on C13 equatorial | 0.0
- 2: H15-N1-C2-C3 68°; N1-C2-C3-C4 62°; C2-C3-C4-O5 -80°; C3-C4-O6-H19 -176°; C2 on C3 equatorial; C4 on C3 axial; C10 on C9 equatorial; C12 on C13 equatorial | 3.0
- 3: H15-N1-C2-C3 87°; N1-C2-C3-C4 -177°; C2-C3-C4-O5 36°; C3-C4-O6-H19 -4°; C2 on C3 equatorial; C4 on C3 axial; C10 on C9 equatorial; C12 on C13 equatorial; hydrogen bond O6-H···O8 1.78 Å | 3.5
- 4: H15-N1-C2-C3 67°; N1-C2-C3-C4 -59°; C2-C3-C4-O5 -67°; C3-C4-O6-H19 -178°; C2 on C3 equatorial; C4 on C3 axial; C10 on C9 equatorial; C12 on C13 equatorial | 4.5
- 5: H15-N1-C2-C3 -176°; N1-C2-C3-C4 67°; C2-C3-C4-O5 -78°; C3-C4-O6-H19 -176°; C2 on C3 equatorial; C4 on C3 axial; C10 on C9 equatorial; C12 on C13 equatorial | 4.5